Calculated positions (nm), displacements from the relaxed shape (nm), forces (kJ/mol/nm, ±9) and work on the way back, half of force times distance (kJ/mol), distorted molecules. Atoms in the order of the SMILES, hydrogens last

## C[S@@](=O)CSCc1ccc(C#N)cc1

atom  x (nm)   y (nm)   z (nm)   dx (nm)  dy (nm)  dz (nm)  Fx (kJ/mol/nm)  Fy (kJ/mol/nm)  Fz (kJ/mol/nm)  work (kJ/mol)
C1    -0.0041  -0.0427  0.4211   -0.0031  0.0013   0.0004   2528            86              -777            4.0
S2    -0.0716  0.0432   0.2802   -0.0005  -0.0002  -0.0010  3               332             98              0.1
O3    0.0330   0.1395   0.2342   0.0009   -0.0005  -0.0015  -252            -409            10              0.0
C4    -0.0754  -0.0968  0.1621   -0.0047  -0.0016  -0.0010  1888            653             665             5.3
S5    0.0870   -0.1677  0.1252   -0.0006  0.0029   -0.0016  -199            -368            209             0.6
C6    0.1705   -0.0421  0.0230   0.0040   0.0014   0.0007   -2855           -982            -1770           7.0
C7    0.0782   0.0019   -0.0942  -0.0034  0.0040   -0.0003  2354            -2777           660             9.7
C8    0.0186   0.1230   -0.0921  -0.0013  0.0001   0.0020   -652            454             -1152           0.7
C9    -0.0584  0.1590   -0.2018  0.0014   -0.0030  -0.0008  -730            1316            516             2.7
C10   -0.0773  0.0711   -0.3069  0.0012   -0.0042  0.0017   -267            801             -629            2.4
C11   -0.1577  0.1123   -0.4182  0.0030   -0.0028  0.0010   -1178           532             -1344           3.2
N12   -0.2251  0.1463   -0.5081  0.0020   -0.0009  0.0004   987             -493            1261            -1.5
C13   -0.0152  -0.0517  -0.3107  0.0020   -0.0013  -0.0016  989             -718            1585            -0.2
C14   0.0661   -0.0888  -0.2018  0.0042   -0.0005  0.0002   -1706           1808            -518            4.1
H15   -0.0705  -0.1195  0.4501   0.0001   0.0018   -0.0031  -765            -723            465             1.4
H16   0.0974   -0.0891  0.3897   0.0028   -0.0026  -0.0014  -1568           767             459             3.5
H17   0.0129   0.0319   0.4994   0.0007   0.0020   0.0001   -170            -225            -165            0.3
H18   -0.1358  -0.1745  0.2014   -0.0001  -0.0018  -0.0025  -653            -673            332             -0.2
H19   -0.1168  -0.0524  0.0762   -0.0006  0.0034   0.0040   -658            305             -1195           1.7
H20   0.2540   -0.0954  -0.0147  -0.0037  -0.0030  -0.0031  931             -191            -204            1.1
H21   0.1893   0.0391   0.0822   -0.0027  -0.0026  -0.0023  932             1816            1364            5.2
H22   0.0323   0.1871   -0.0099  -0.0014  -0.0015  -0.0006  66              702             811             0.8
H23   -0.1084  0.2579   -0.2009  -0.0007  -0.0010  0.0005   335             -783            -210            -0.2
H24   -0.0327  -0.1200  -0.3899  -0.0006  -0.0034  0.0032   -77             -353            -638            0.4
H25   0.1036   -0.1869  -0.1983  -0.0049  -0.0010  0.0034   714             -876            162             1.0

Sum of the work: 53.1 kJ/mol. Energy above the relaxed shape: 53.3 kJ/mol

## CN(/C=C/C=O)CC(F)F

atom  x (nm)   y (nm)   z (nm)   dx (nm)  dy (nm)  dz (nm)  Fx (kJ/mol/nm)  Fy (kJ/mol/nm)  Fz (kJ/mol/nm)  work (kJ/mol)
C1    0.0386   -0.0703  -0.1591  -0.0096  0.0194   -0.0153  7834            -4513           7896            141.8
N2    0.0409   -0.0131  -0.0181  -0.0179  0.0005   0.0028   4467            866             -10466          54.4
C3    -0.0292  -0.0466  0.0760   -0.0103  0.0008   -0.0089  1829            4890            7027            38.7
C4    -0.0993  -0.1477  0.0837   0.0073   0.0026   -0.0084  -6479           -7189           5074            54.3
C5    -0.1634  -0.1658  0.2285   0.0126   0.0076   0.0114   -5997           -8476           -8907           120.8
O6    -0.2701  -0.2625  0.2220   -0.0130  -0.0008  -0.0147  5553            4723            1231            47.0
C7    0.1102   0.0996   -0.0290  -0.0149  -0.0147  -0.0066  3288            8348            -471            84.3
C8    0.0390   0.2275   -0.0913  0.0000   0.0029   -0.0109  -2644           -2876           1990            15.0
F9    0.1072   0.3381   -0.0830  -0.0003  -0.0034  -0.0079  1540            1026            -190            1.2
F10   0.0052   0.2021   -0.2187  -0.0075  0.0034   -0.0075  -84             285             -470            -2.6
H11   0.0546   -0.1933  -0.1285  -0.0079  0.0022   -0.0064  140             2434            -787            -4.6
H12   -0.0466  -0.0886  -0.1868  0.0025   -0.0123  0.0046   -8631           -195            -4268           19.4
H13   0.1334   -0.0484  -0.1982  0.0081   0.0083   0.0144   160             706             -1576           7.8
H14   -0.0024  0.0184   0.1710   0.0031   0.0030   -0.0015  -961            -1262           -1598           2.2
H15   -0.1279  -0.2260  0.0105   -0.0002  -0.0098  0.0013   270             900             647             4.0
H16   -0.1662  -0.1053  0.3052   -0.0158  -0.0029  0.0069   592             3063            3865            -4.2
H17   0.2013   0.1384   -0.0888  -0.0153  0.0297   -0.0075  134             -3166           348             49.3
H18   0.1375   0.1442   0.0643   -0.0141  0.0016   -0.0150  84              -167            1177            9.6
H19   -0.0464  0.2361   -0.0257  0.0098   -0.0012  0.0033   -1098           605             -521            6.6

Sum of the work: 645.0 kJ/mol. Energy above the relaxed shape: 690.1 kJ/mol

## COc1ccc(-c2ccnc(C3CCC3)n2)cc1

atom  x (nm)   y (nm)   z (nm)   dx (nm)  dy (nm)  dz (nm)  Fx (kJ/mol/nm)  Fy (kJ/mol/nm)  Fz (kJ/mol/nm)  work (kJ/mol)
C1    -0.1657  0.4289   0.3283   -0.0021  0.0003   -0.0033  -420            -1144           1964            3.0
O2    -0.0682  0.3343   0.3849   0.0001   -0.0007  0.0061   -749            487             -2188           6.9
C3    -0.0236  0.2427   0.2897   0.0039   0.0032   -0.0019  -782            931             995             1.0
C4    -0.0704  0.2300   0.1566   0.0014   0.0013   -0.0033  -758            1208            1263            1.8
C5    -0.0258  0.1231   0.0846   -0.0026  -0.0031  0.0051   -9              -118            -2595           6.4
C6    0.0709   0.0331   0.1343   0.0009   -0.0014  0.0070   -511            -419            -3139           10.9
C7    0.1239   -0.0699  0.0355   0.0034   0.0023   -0.0031  -67             -531            1669            3.3
C8    0.2412   -0.1453  0.0598   0.0025   -0.0033  -0.0047  -1123           3164            2293            12.0
C9    0.2744   -0.2423  -0.0263  -0.0009  -0.0026  -0.0003  412             -831            -937            -1.0
N10   0.2005   -0.2694  -0.1334  -0.0035  -0.0010  0.0018   110             260             357             0.0
C11   0.0897   -0.1908  -0.1452  -0.0034  0.0047   0.0075   1799            -4481           -4324           29.8
C12   0.0129   -0.2242  -0.2698  0.0025   -0.0006  0.0039   -1096           1861            -184            2.3
C13   -0.0310  -0.1060  -0.3637  0.0004   -0.0013  0.0001   852             3292            344             2.0
C14   -0.1692  -0.1715  -0.3813  -0.0004  0.0008   0.0013   -379            447             -1165           0.5
C15   -0.1394  -0.2427  -0.2533  0.0010   0.0107   0.0010   1388            -6656           -3828           36.8
N16   0.0472   -0.1016  -0.0700  -0.0015  -0.0021  0.0009   -1127           3757            3093            1.7
C17   0.1147   0.0499   0.2609   0.0016   0.0032   0.0010   213             692             1351            -2.0
C18   0.0683   0.1551   0.3403   0.0032   0.0075   -0.0011  1014            -1418           1259            4.4
H19   -0.1261  0.4834   0.2464   -0.0021  -0.0028  -0.0014  497             392             -736            0.6
H20   -0.2582  0.3735   0.2970   -0.0024  -0.0053  -0.0041  737             567             362             3.1
H21   -0.1851  0.4975   0.4127   -0.0011  0.0026   -0.0021  -145            -383            -586            -0.2
H22   -0.1448  0.3035   0.1183   -0.0015  0.0050   -0.0010  780             -876            138             2.8
H23   -0.0591  0.1176   -0.0253  -0.0015  0.0009   -0.0029  558             -262            1843            3.2
H24   0.2999   -0.1160  0.1490   -0.0006  0.0041   -0.0012  -161            -495            -761            0.5
H25   0.3661   -0.2941  -0.0067  0.0002   0.0032   0.0049   238             -641            -338            1.8
H26   0.0628   -0.2964  -0.3323  0.0039   0.0055   -0.0006  -19             -528            274             1.6
H27   -0.0420  -0.0033  -0.2981  -0.0021  0.0109   0.0057   347             -2407           -1503           17.8
H28   0.0344   -0.0831  -0.4546  0.0051   0.0019   -0.0028  -900            -279            1131            4.1
H29   -0.1684  -0.2371  -0.4697  0.0016   -0.0008  0.0010   71              -25             409             -0.3
H30   -0.2637  -0.1137  -0.3892  -0.0068  -0.0051  -0.0055  786             31              214             3.3
H31   -0.1796  -0.2074  -0.1729  -0.0026  -0.0058  -0.0070  -1917           2603            4599            21.2
H32   -0.1681  -0.3576  -0.2515  0.0024   0.0003   -0.0003  328             1964            -65             -0.7
H33   0.1838   -0.0166  0.3057   0.0005   0.0077   0.0045   586             -599            220             1.7
H34   0.1010   0.1549   0.4486   0.0038   -0.0019  0.0045   -551            440             -1431           4.7

Sum of the work: 185.0 kJ/mol. Energy above the relaxed shape: 185.7 kJ/mol

## CC(=O)NCOCOCc1ccc(Cl)cc1

atom  x (nm)   y (nm)   z (nm)   dx (nm)  dy (nm)  dz (nm)  Fx (kJ/mol/nm)  Fy (kJ/mol/nm)  Fz (kJ/mol/nm)  work (kJ/mol)
C1    -0.1804  0.3390   -0.0209  -0.0025  -0.0015  0.0041   -120            3030            -2584           7.4
C2    -0.0797  0.2552   0.0405   -0.0016  0.0045   -0.0029  2348            -2220           2037            9.8
O3    0.0422   0.2765   0.0396   0.0006   0.0034   -0.0021  -1476           77              -293            0.0
N4    -0.1248  0.1405   0.1122   0.0035   -0.0014  0.0019   -4205           5626            -3221           14.4
C5    -0.2536  0.0911   0.0841   0.0053   0.0032   -0.0031  -1334           -2695           1225            9.7
O6    -0.2724  0.0236   -0.0413  0.0007   0.0011   -0.0034  967             -1950           341             1.3
C7    -0.2316  -0.1227  -0.0348  0.0044   -0.0098  -0.0008  -1034           1637            307             10.4
O8    -0.1001  -0.1414  0.0011   0.0025   -0.0080  0.0002   161             605             -304            2.2
C9    -0.0097  -0.0881  -0.0995  0.0013   0.0037   0.0013   -200            -2154           -1375           5.0
C10   0.1302   -0.1164  -0.0525  0.0022   0.0034   0.0003   665             737             705             -2.1
C11   0.2114   -0.0121  0.0006   0.0026   0.0046   0.0061   -1245           -3318           -1677           14.4
C12   0.3402   -0.0450  0.0424   0.0032   -0.0017  0.0007   -883            4687            854             5.1
C13   0.3745   -0.1711  0.0455   -0.0088  0.0029   0.0041   2697            -4343           -98             18.4
Cl14  0.5440   -0.2068  0.1029   0.0011   0.0011   0.0034   -1237           109             -350            1.2
C15   0.2994   -0.2825  -0.0059  -0.0048  -0.0039  -0.0009  3119            653             1345            9.4
C16   0.1786   -0.2483  -0.0539  0.0019   0.0022   -0.0019  -2739           -1830           -1018           3.6
H17   -0.2525  0.3837   0.0493   -0.0020  0.0042   0.0030   234             -431            -188            1.4
H18   -0.2338  0.2870   -0.1040  -0.0017  0.0012   -0.0020  252             247             798             0.9
H19   -0.1236  0.4297   -0.0727  0.0000   0.0068   -0.0029  -1111           -1858           1131            8.0
H20   -0.0581  0.0862   0.1410   -0.0006  0.0090   -0.0002  4325            -3804           1898            18.6
H21   -0.2865  0.0189   0.1680   -0.0049  0.0006   0.0000   674             909             -1064           1.4
H22   -0.3296  0.1661   0.0825   0.0024   -0.0021  -0.0049  -31             761             32              0.9
H23   -0.2529  -0.1594  -0.1348  0.0047   -0.0078  -0.0011  0               108             -205            0.3
H24   -0.2963  -0.1747  0.0389   -0.0021  -0.0088  -0.0028  482             446             -241            2.1
H25   -0.0297  -0.1533  -0.1986  0.0031   -0.0058  -0.0061  318             1633            1809            9.8
H26   -0.0287  0.0182   -0.1162  -0.0051  0.0034   0.0049   -1              -214            -62             0.5
H27   0.1640   0.0792   -0.0102  -0.0078  -0.0060  -0.0058  13              2130            404             7.6
H28   0.4028   0.0392   0.0803   0.0026   0.0029   0.0020   -270            -1085           -335            2.3
H29   0.3551   -0.3809  -0.0034  0.0125   -0.0014  0.0010   -1306           1089            -169            9.0
H30   0.1101   -0.3332  -0.0894  -0.0042  -0.0021  -0.0013  938             1422            296             3.7

Sum of the work: 176.7 kJ/mol. Energy above the relaxed shape: 180.1 kJ/mol